## Conformers, calculated (isolated molecules, atoms numbered as in the SMILES, hydrogens last, ±0.4 kJ/mol)

### C=C[C@@H](OC/C=C\C(=O)OC)c1ccc(F)cc1

| conformer | shape | relative energy (kJ/mol) |
| --- | --- | --- |
| 1 | C1-C2-C3-O4 -2°; C2-C3-O4-C5 -175°; C3-O4-C5-C6 -93°; O4-C5-C6-C7 139°; C6-C7-C8-O9 7° | 0.0 |
| 2 | C1-C2-C3-O4 119°; C2-C3-O4-C5 -70°; C3-O4-C5-C6 -179°; O4-C5-C6-C7 179°; C6-C7-C8-O9 0° | 0.6 |
| 3 | C1-C2-C3-O4 124°; C2-C3-O4-C5 -170°; C3-O4-C5-C6 177°; O4-C5-C6-C7 179°; C6-C7-C8-O9 2° | 1.2 |
| 4 | C1-C2-C3-O4 -142°; C2-C3-O4-C5 -171°; C3-O4-C5-C6 -92°; O4-C5-C6-C7 136°; C6-C7-C8-O9 7° | 1.9 |

### C=C[C@@H](OC/C=C\C(=O)OC)c1ccccc1

| conformer | shape | relative energy (kJ/mol) |
| --- | --- | --- |
| 1 | C1-C2-C3-O4 124°; C2-C3-O4-C5 -170°; C3-O4-C5-C6 179°; O4-C5-C6-C7 -179°; C6-C7-C8-O9 1° | 0.0 |
| 2 | C1-C2-C3-O4 124°; C2-C3-O4-C5 -174°; C3-O4-C5-C6 -92°; O4-C5-C6-C7 137°; C6-C7-C8-O9 6° | 3.5 |
| 3 | C1-C2-C3-O4 -1°; C2-C3-O4-C5 -174°; C3-O4-C5-C6 -149°; O4-C5-C6-C7 125°; C6-C7-C8-O9 27° | 6.6 |

### C=C[C@@H](OC/C=C\C(=O)OC)c1ccco1

| conformer | shape | relative energy (kJ/mol) |
| --- | --- | --- |
| 1 | C1-C2-C3-O4 -4°; C2-C3-O4-C5 -176°; C3-O4-C5-C6 173°; O4-C5-C6-C7 -180°; C6-C7-C8-O9 1° | 0.0 |
| 2 | C1-C2-C3-O4 120°; C2-C3-O4-C5 -72°; C3-O4-C5-C6 179°; O4-C5-C6-C7 177°; C6-C7-C8-O9 1° | 1.2 |
| 3 | C1-C2-C3-O4 118°; C2-C3-O4-C5 -74°; C3-O4-C5-C6 -179°; O4-C5-C6-C7 178°; C6-C7-C8-O9 0° | 1.3 |
| 4 | C1-C2-C3-O4 8°; C2-C3-O4-C5 80°; C3-O4-C5-C6 -170°; O4-C5-C6-C7 174°; C6-C7-C8-O9 3° | 3.3 |
| 5 | C1-C2-C3-O4 109°; C2-C3-O4-C5 66°; C3-O4-C5-C6 176°; O4-C5-C6-C7 178°; C6-C7-C8-O9 0° | 9.1 |